**Bond dissociation enthalpy by substituent, computed (isolated molecules, 298.15 K, ±0.6 kcal/mol)**

substituent	molecule	product	bond dissociation enthalpy (kcal/mol)
chloro	COC(Cl)NC(=O)c1ccccc1	CO[C](Cl)NC(=O)c1ccccc1 + [H]	97.5
cyano	COC(C#N)NC(=O)c1ccccc1	CO[C](C#N)NC(=O)c1ccccc1 + [H]	88.6
acetoxy	COC(NC(=O)c1ccccc1)OC(C)=O	CO[C](NC(=O)c1ccccc1)OC(C)=O + [H]	98.5
methylsulfonyl	COC(NC(=O)c1ccccc1)S(C)(=O)=O	CO[C](NC(=O)c1ccccc1)S(C)(=O)=O + [H]	94.9
mercapto	COC(S)NC(=O)c1ccccc1	CO[C](S)NC(=O)c1ccccc1 + [H]	91.2
phenyl	COC(NC(=O)c1ccccc1)c1ccccc1	CO[C](NC(=O)c1ccccc1)c1ccccc1 + [H]	87.7
hydroxymethyl	COC(CO)NC(=O)c1ccccc1	CO[C](CO)NC(=O)c1ccccc1 + [H]	96.6
methoxy	COC(NC(=O)c1ccccc1)OC	CO[C](NC(=O)c1ccccc1)OC + [H]	97.6
isopropyl	COC(NC(=O)c1ccccc1)C(C)C	CO[C](NC(=O)c1ccccc1)C(C)C + [H]	97.8
carboxy	COC(NC(=O)c1ccccc1)C(=O)O	CO[C](NC(=O)c1ccccc1)C(=O)O + [H]	88.4
dimethylamino	COC(NC(=O)c1ccccc1)N(C)C	CO[C](NC(=O)c1ccccc1)N(C)C + [H]	95.5
cyclopropyl	COC(NC(=O)c1ccccc1)C1CC1	CO[C](NC(=O)c1ccccc1)C1CC1 + [H]	96.6